# Isomers (calculated, gas phase, 298.15 K)

## C11H17NO3Si (±3 kJ/mol)

isomer: relative enthalpy (kJ/mol)
COc1ccc(N(C(=O)O)[Si](C)(C)C)cc1: 0.0
C[Si](C)(C)[C@@H](O)Cc1ccc([N+](=O)[O-])cc1: 379.7
COc1ccc([Si](C)(C)C)c(/C=N/O)c1O: 292.6
C[C@@H](Oc1cccnc1[Si](C)(C)C)C(=O)O: 105.6
COC(=O)c1cc([Si](C)(C)C)cnc1CO: 105.3
C[Si](C)(C)N[C@@H](Oc1ccccc1)C(=O)O: 29.7

## C16H23NO2S (±1.3 kJ/mol)

N#C[C@@H]1COCC[C@@H]1/C=C\[C@@H]1C[C@@H]2CCCO[C@H]2CS1: 7.1
N#C[C@@H]1COCC[C@@H]1/C=C/[C@H]1C[C@H]2CCCO[C@H]2CS1: 24.7
N#C[C@@H]1COCC[C@@H]1/C=C/[C@H]1C[C@@H]2CCCO[C@H]2CS1: 0.0
N#C[C@@H]1COCC[C@@H]1/C=C\[C@@H]1C[C@H]2CCCO[C@H]2CS1: 26.7

## C5H4O2 (±1.4 kJ/mol)

O=C=C/C=C/C=O: 0.0
C#C/C=C/C(=O)O: 14.7

## C13H19ClN2O5 (±1.3 kJ/mol)

COC(=O)[C@@H]1CN[C@@H]2O[C@H](NC(=O)[C@H]3CCCOC3)[C@@]21Cl: 2.4
COC(=O)[C@@H]1CN[C@@H]2O[C@@H](NC(=O)[C@H]3CCCOC3)[C@@]21Cl: 0.0
COC(=O)[C@@H]1CN[C@@H]2O[C@@H](NC(=O)[C@H]3CCCOC3)[C@]21Cl: 173.9